# Enthalpies of isomers of C16H22BrNO4S (calculated, isolated molecules, 298.15 K, machine-learned potential, ±0.3 kcal/mol)

| isomer | ΔH relative to the lowest isomer listed (kcal/mol) |
| --- | --- |
| NS(=O)(=O)[C@H](Cc1ccccc1)[C@H]1O[C@H]2C[C@H](CO)CC[C@@]21Br | 15.1 |
| NS(=O)(=O)[C@H](Cc1ccccc1)[C@H]1O[C@H]2C[C@H](CO)CC[C@]21Br | 1.4 |
| NS(=O)(=O)[C@H](Cc1ccccc1)[C@H]1O[C@@H]2C[C@@H](CO)CC[C@@]21Br | 0.8 |
| NS(=O)(=O)[C@H](Cc1ccccc1)[C@H]1O[C@@H]2C[C@H](CO)CC[C@@]21Br | 0.0 |